**Computed electron affinities of radicals (gas phase, 298.15 K, from a machine-learned potential, ±0.03 eV)**

radical                   anion                      electron affinity (eV)
CCC[N]C(=O)c1cccc(C=O)c1  CCC[N-]C(=O)c1cccc(C=O)c1  3.247